A distorted molecule: calculated positions (Å) and forces (eV/Å, ±0.009); atoms in the order of the SMILES, hydrogens last

# COCSSCN(C)C

Energy above the relaxed shape: 2.501 eV

atom,x (Å),y (Å),z (Å),Fx (eV/Å),Fy (eV/Å),Fz (eV/Å)
C1,-1.539,2.534,-0.806,-3.359,-1.268,1.027
O2,-0.207,2.685,-0.567,0.817,0.367,-0.853
C3,0.149,2.819,0.687,-0.730,0.633,5.671
S4,0.091,1.150,1.718,-2.887,2.844,0.561
S5,1.506,0.164,0.959,3.392,-1.503,-1.096
C6,0.878,-0.573,-0.577,1.395,-2.630,-0.722
N7,0.330,-1.919,-0.451,-1.027,-0.508,0.014
C8,1.265,-3.008,-0.170,4.484,7.346,-0.767
C9,-0.937,-1.970,0.408,4.044,2.093,-0.914
H10,-2.023,1.492,-0.385,1.368,2.385,-0.887
H11,-1.543,2.533,-1.870,-0.890,-0.104,-0.818
H12,-2.198,3.388,-0.385,1.186,-1.203,-0.567
H13,-0.443,3.600,1.455,0.698,-1.862,-2.322
H14,1.158,3.119,0.824,1.036,0.080,-0.490
H15,0.152,0.081,-0.953,-1.231,0.929,-0.468
H16,1.700,-0.636,-1.374,-0.769,0.247,1.403
H17,0.832,-3.872,-0.179,-2.392,-5.067,-0.357
H18,1.828,-2.826,0.752,-0.399,-0.307,0.634
H19,2.135,-2.835,-0.906,-1.404,-1.020,0.497
H20,-1.467,-1.228,-0.215,-0.809,-0.136,1.708
H21,-1.304,-2.929,0.319,-1.097,-1.902,-0.274
H22,-0.547,-1.828,1.469,-1.425,0.588,-0.984

Bond to hydrogen, length, relaxed length, force on H away from its neighbour:
C1–H10 1.224 1.092 -2.877
C1–H11 1.064 1.086 0.821
C1–H12 1.158 1.093 -1.768
C3–H13 1.245 1.097 -2.932
C3–H14 1.062 1.086 0.944
C6–H15 1.047 1.087 1.602
C6–H16 1.147 1.090 -1.540
C8–H17 0.966 1.088 5.605
C8–H18 1.096 1.098 0.278
C8–H19 1.153 1.089 -1.530
C9–H20 1.104 1.089 -0.667
C9–H21 1.031 1.088 2.184
C9–H22 1.139 1.098 -1.331